Conformers, calculated (gas phase, atoms numbered as in the SMILES, hydrogens last, machine-learned potential, ±0.4 kJ/mol):

**Cc1ccc(C=O)[nH]1**

| conformer | shape | relative energy (kJ/mol) |
| --- | --- | --- |
| 1 | C4-C5-C6-O7 180° | 0.0 |
| 2 | C4-C5-C6-O7 0° | 17.5 |

**C#CC[C@@H](Cl)Cc1ccc(C#N)cc1**

| conformer | shape | relative energy (kJ/mol) |
| --- | --- | --- |
| 1 | C2-C3-C4-Cl5 175°; C3-C4-C6-C7 -55°; C4-C6-C7-C8 92° | 0.0 |
| 2 | C2-C3-C4-Cl5 173°; C3-C4-C6-C7 172°; C4-C6-C7-C8 98° | 1.7 |
| 3 | C2-C3-C4-Cl5 -68°; C3-C4-C6-C7 61°; C4-C6-C7-C8 78° | 2.1 |
| 4 | C2-C3-C4-Cl5 -68°; C3-C4-C6-C7 172°; C4-C6-C7-C8 96° | 6.2 |
| 5 | C2-C3-C4-Cl5 65°; C3-C4-C6-C7 65°; C4-C6-C7-C8 -108° | 7.6 |

**O=C(N[C@@H]1CCOCS1)[C@@]1(CCO)CCC[C@@H]2CCC[C@@H]2C1**

| conformer | shape | relative energy (kJ/mol) |
| --- | --- | --- |
| 1 | O1-C2-N3-C4 1°; C2-N3-C4-C5 -120°; O1-C2-C10-C11 -70°; C2-C10-C11-C12 59°; C10-C11-C12-O13 -79°; N3 on C4 equatorial; hydrogen bond O13-H···O1 1.89 Å | 0.0 |
| 2 | O1-C2-N3-C4 11°; C2-N3-C4-C5 -144°; O1-C2-C10-C11 -100°; C2-C10-C11-C12 62°; C10-C11-C12-O13 89°; N3 on C4 equatorial | 8.8 |
| 3 | O1-C2-N3-C4 9°; C2-N3-C4-C5 -78°; O1-C2-C10-C11 83°; C2-C10-C11-C12 -176°; C10-C11-C12-O13 179°; N3 on C4 axial | 9.4 |
| 4 | O1-C2-N3-C4 12°; C2-N3-C4-C5 -144°; O1-C2-C10-C11 88°; C2-C10-C11-C12 -61°; C10-C11-C12-O13 -89°; N3 on C4 equatorial | 9.5 |
| 5 | O1-C2-N3-C4 12°; C2-N3-C4-C5 -154°; O1-C2-C10-C11 113°; C2-C10-C11-C12 -60°; C10-C11-C12-O13 172°; N3 on C4 axial | 15.0 |